Geometry (computed, gas phase, Å, at the energy minimum)

20
C5H11BO3
C 0.674 0.883 -0.672
H 1.315 1.587 -1.208
C -0.261 1.677 0.191
C 0.754 -1.115 0.954
B -0.210 -2.018 0.085
H -1.658 -0.727 -0.009
C -1.531 2.189 -0.318
H 2.199 -0.616 -0.575
H 0.190 2.204 1.026
O -1.450 -1.621 -0.315
O 0.231 -3.248 -0.314
H -1.975 3.072 0.119
H 2.197 0.486 0.782
H -1.808 1.970 -1.342
C 1.544 -0.090 0.122
H 0.177 -0.586 1.717
H 0.084 0.351 -1.422
H 1.465 -1.754 1.479
H -0.430 -3.691 -0.851
O -1.509 1.048 0.552

Structure: OB(O)CCC[C@H]1CO1

18
C3H11BO2Si
C 0.136 -1.175 -0.108
H -0.283 -3.845 0.494
O -1.397 2.568 -1.594
H 0.508 -1.442 -1.101
H 1.907 -0.099 0.478
H -0.219 -2.338 2.362
C 0.600 1.292 -0.534
C 0.835 0.093 0.387
H 1.805 -2.918 1.223
H 0.475 0.339 1.389
Si 0.366 -2.634 1.038
H 0.950 1.054 -1.544
H -0.936 -0.989 -0.214
H -2.590 1.911 0.338
B -0.889 1.805 -0.576
H 1.219 2.135 -0.203
O -1.724 1.515 0.460
H -0.763 2.729 -2.293

Structure: OB(O)CCC[SiH3]

15
C4H7F3O
F -0.481 0.011 3.101
F -2.077 -0.253 1.679
F -0.622 -1.814 1.965
C 0.089 0.124 0.825
C 0.688 0.174 -1.607
H -0.059 1.201 0.857
H 1.042 1.969 -2.289
H -1.260 -0.186 -0.822
H 0.444 -0.242 -2.587
C -0.775 -0.483 1.892
H 1.729 -0.078 -1.379
H -0.117 -1.504 -0.573
C -0.228 -0.419 -0.561
O 0.503 1.583 -1.598
H 1.124 -0.083 1.098

Structure: OCCCC(F)(F)F

21
C6H13FO
C 0.244 0.566 0.075
H -0.609 1.160 0.409
H 0.817 -0.097 2.041
H -2.463 -1.914 -2.840
H -0.909 -2.639 -2.369
C 1.743 1.805 1.706
H -2.124 -0.103 -1.190
H 2.525 1.670 2.458
H 2.171 2.378 0.883
O 0.694 2.615 2.220
H -0.670 -1.350 0.418
H -0.834 -0.141 -2.380
H 2.123 -0.121 0.873
C 1.256 0.458 1.206
C -0.235 -0.792 -0.414
C -1.262 -0.680 -1.531
H 0.335 2.177 2.993
F -2.374 -2.711 -1.003
H 0.695 1.115 -0.757
H 0.620 -1.377 -0.767
C -1.741 -2.020 -2.031

Structure: OCCCCCCF

19
C7H10OS
H 0.292 -2.941 1.214
H 1.082 -0.790 1.046
H 2.009 2.573 -2.457
C -0.773 0.041 1.734
C 1.143 0.551 -2.444
C -1.390 0.292 0.354
S 0.328 2.242 -0.719
C -0.379 0.672 -0.682
H -1.567 -0.229 2.432
H 1.676 0.096 -3.264
H -2.151 1.069 0.439
H -0.143 -1.144 -1.805
O -0.371 -2.253 1.284
H -0.304 0.955 2.104
H -1.889 -0.616 0.018
H 0.676 -1.187 2.727
C 0.265 -1.057 1.722
C 0.160 -0.117 -1.661
C 1.338 1.841 -2.044

Structure: OCCCc1cccs1

14
C4H7BrN2
H 1.184 -0.570 -2.273
C 0.186 0.618 0.861
C -0.693 -0.506 1.318
H -0.351 -1.358 1.882
H -0.440 1.443 0.522
H 1.791 1.069 -0.505
N -3.065 -0.492 0.757
H 1.803 -0.582 0.101
C 1.152 0.221 -0.257
N -1.956 -0.510 1.021
Br -0.650 1.083 -2.328
H -0.197 -1.118 -1.299
H 0.765 0.989 1.708
C 0.470 -0.287 -1.507

Structure: [N-]=[N+]=CCCCBr